Calculated enthalpies of isomers of C7H14O (gas phase, 298.15 K, machine-learned potential, ±0.8 kJ/mol)

{"isomer": "COC/C=C\\C(C)C", "enthalpy_above_the_lowest_of_these_kj_per_mol": 7}
{"isomer": "COC/C=C/C(C)C", "enthalpy_above_the_lowest_of_these_kj_per_mol": 0}